**Conformers (computed, isolated molecules, atoms numbered as in the SMILES, hydrogens last, machine-learned potential, ±0.004 eV)**

O[C@@](/C=N\c1ccccc1)(c1ccccn1)c1c[nH]nn1

conformer	shape	relative energy (eV)
1	H22-O1-C2-C3 -92°; O1-C2-C3-N4 145°; C3-N4-C5-C6 86°; O1-C2-C11-C12 145°; O1-C2-C17-C18 -9°; hydrogen bond O1-H···N16 1.98 Å	0.000
2	H22-O1-C2-C3 -114°; O1-C2-C3-N4 68°; C3-N4-C5-C6 105°; O1-C2-C11-C12 178°; O1-C2-C17-C18 -11°; hydrogen bond O1-H···N16 1.89 Å	0.008
3	H22-O1-C2-C3 -119°; O1-C2-C3-N4 -75°; C3-N4-C5-C6 76°; O1-C2-C11-C12 -178°; O1-C2-C17-C18 1°; hydrogen bond O1-H···N16 1.88 Å	0.010
4	H22-O1-C2-C3 95°; O1-C2-C3-N4 -141°; C3-N4-C5-C6 93°; O1-C2-C11-C12 -1°; O1-C2-C17-C18 -151°; hydrogen bond O1-H···N21 2.09 Å	0.035
5	H22-O1-C2-C3 108°; O1-C2-C3-N4 75°; C3-N4-C5-C6 109°; O1-C2-C11-C12 1°; O1-C2-C17-C18 -171°; hydrogen bond O1-H···N21 2.00 Å	0.068

CCN(C(N)=O)C(=O)O

conformer	shape	relative energy (eV)
1	C1-C2-N3-C4 89°; C2-N3-C4-N5 178°; N3-C4-N5-H15 176°; C2-N3-C7-O8 179°; N3-C7-O9-H17 -180°; hydrogen bond N5-H···O8 1.86 Å	0.000
2	C1-C2-N3-C4 88°; C2-N3-C4-N5 -2°; N3-C4-N5-H15 -24°; C2-N3-C7-O8 2°; N3-C7-O9-H17 0°; hydrogen bond O9-H···O6 1.60 Å	0.056
3	C1-C2-N3-C4 88°; C2-N3-C4-N5 174°; N3-C4-N5-H15 175°; C2-N3-C7-O8 -1°; N3-C7-O9-H17 -180°	0.159

CCO/C=C(/NC)[C@@H]1CCCCN1

conformer	shape	relative energy (eV)
1	C1-C2-O3-C4 -178°; C2-O3-C4-C5 -142°; C4-C5-N6-C7 -15°; C4-C5-C8-C9 -107°; C5 on C8 equatorial	0.000
2	C1-C2-O3-C4 178°; C2-O3-C4-C5 138°; C4-C5-N6-C7 -7°; C4-C5-C8-C9 -71°; C5 on C8 equatorial	0.093
3	C1-C2-O3-C4 74°; C2-O3-C4-C5 -143°; C4-C5-N6-C7 10°; C4-C5-C8-C9 8°; C5 on C8 equatorial; hydrogen bond N6-H···N13 2.29 Å	0.162
4	C1-C2-O3-C4 -176°; C2-O3-C4-C5 -140°; C4-C5-N6-C7 -15°; C4-C5-C8-C9 -97°; hydrogen bond N6-H···N13 2.21 Å	0.253

COC(=O)/C(=C/CC(=O)O)C1CC1

conformer	shape	relative energy (eV)
1	C1-O2-C3-O4 0°; O2-C3-C5-C6 -168°; C5-C6-C7-C8 112°; C6-C7-C8-O9 -109°; C7-C8-O10-H20 -178°	0.000
2	C1-O2-C3-O4 1°; O2-C3-C5-C6 13°; C5-C6-C7-C8 114°; C6-C7-C8-O9 -110°; C7-C8-O10-H20 -178°	0.005
3	C1-O2-C3-O4 -1°; O2-C3-C5-C6 -11°; C5-C6-C7-C8 -117°; C6-C7-C8-O9 3°; C7-C8-O10-H20 -180°	0.006
4	C1-O2-C3-O4 -2°; O2-C3-C5-C6 -14°; C5-C6-C7-C8 143°; C6-C7-C8-O9 4°; C7-C8-O10-H20 -180°	0.007
5	C1-O2-C3-O4 0°; O2-C3-C5-C6 -169°; C5-C6-C7-C8 112°; C6-C7-C8-O9 -11°; C7-C8-O10-H20 179°	0.009

NN[C@@H]1CNC[C@@H](C(=O)O)C1

conformer	shape	relative energy (eV)
1	H12-N1-N2-C3 151°; N1-N2-C3-C4 175°; C6-C7-C8-O9 12°; C7-C8-O10-H22 -178°; N2 on C3 axial; C8 on C7 equatorial	0.000
2	H12-N1-N2-C3 -87°; N1-N2-C3-C4 -168°; C6-C7-C8-O9 2°; C7-C8-O10-H22 179°; N2 on C3 equatorial; C8 on C7 axial	0.000
3	H12-N1-N2-C3 87°; N1-N2-C3-C4 -169°; C6-C7-C8-O9 8°; C7-C8-O10-H22 -180°; N2 on C3 equatorial; C8 on C7 axial	0.019
4	H12-N1-N2-C3 -34°; N1-N2-C3-C4 176°; C6-C7-C8-O9 115°; C7-C8-O10-H22 179°; N2 on C3 axial; C8 on C7 equatorial	0.034
5	H12-N1-N2-C3 -24°; N1-N2-C3-C4 58°; C6-C7-C8-O9 105°; C7-C8-O10-H22 178°; N2 on C3 axial; C8 on C7 equatorial; hydrogen bond N1-H···N5 2.21 Å	0.129

NN[C@@H]1CNC[C@H](C(=O)O)C1

conformer	shape	relative energy (eV)
1	H12-N1-N2-C3 87°; N1-N2-C3-C4 -74°; C6-C7-C8-O9 -111°; C7-C8-O10-H22 -178°; N2 on C3 equatorial; C8 on C7 equatorial	0.000
2	H12-N1-N2-C3 87°; N1-N2-C3-C4 -74°; C6-C7-C8-O9 -9°; C7-C8-O10-H22 179°; N2 on C3 equatorial; C8 on C7 equatorial	0.014
3	H12-N1-N2-C3 86°; N1-N2-C3-C4 -173°; C6-C7-C8-O9 -7°; C7-C8-O10-H22 179°; N2 on C3 equatorial; C8 on C7 equatorial	0.017
4	H12-N1-N2-C3 152°; N1-N2-C3-C4 -176°; C6-C7-C8-O9 -17°; C7-C8-O10-H22 178°; N2 on C3 equatorial; C8 on C7 equatorial	0.044
5	H12-N1-N2-C3 -154°; N1-N2-C3-C4 -169°; C6-C7-C8-O9 117°; C7-C8-O10-H22 179°; N2 on C3 equatorial; C8 on C7 equatorial	0.054